**Interaction energies, calculated (gas phase, molecules kept rigid in the shapes that they have in contact, zero with the same shapes far apart, from a machine-learned potential, ±0.1 kcal/mol)**

N#C[C@@H](N)CBr and chloroform, ClC(Cl)Cl, Br···Cl

| distance (Å) | energy (kcal/mol) |
| --- | --- |
| 3.62 | -3.6 |
| 3.82 | -5.9 |
| 4.02 | -6.4 |
| 4.22 | -6.1 |
| 4.42 | -5.4 |
| 4.72 | -4.3 |
| 5.02 | -3.3 |
| 5.52 | -2.1 |
| 6.02 | -1.3 |
| 7.02 | -0.6 |
| 8.02 | -0.3 |
| 10.02 | -0.1 |

CSC(=O)CBr and methylamine, CN, Br···C

| distance (Å) | energy (kcal/mol) |
| --- | --- |
| 3.60 | -3.8 |
| 3.80 | -5.2 |
| 4.00 | -5.6 |
| 4.20 | -5.3 |
| 4.40 | -4.8 |
| 4.70 | -4.0 |
| 5.00 | -3.1 |
| 5.50 | -2.0 |
| 6.00 | -1.3 |
| 7.00 | -0.5 |
| 8.00 | -0.3 |
| 10.00 | -0.1 |

C=C(N)[C@@H]1CO1 and ethylene, C=C, O···C

| distance (Å) | energy (kcal/mol) |
| --- | --- |
| 2.88 | -2.1 |
| 3.08 | -3.3 |
| 3.28 | -3.6 |
| 3.48 | -3.4 |
| 3.68 | -3.1 |
| 3.98 | -2.4 |
| 4.28 | -1.8 |
| 4.78 | -1.1 |
| 5.28 | -0.6 |
| 6.28 | -0.2 |
| 7.28 | -0.1 |
| 9.28 | 0.0 |

BrCC1CC1 and acetylene, C#C, Br···C

| distance (Å) | energy (kcal/mol) |
| --- | --- |
| 3.34 | -1.8 |
| 3.54 | -2.9 |
| 3.74 | -3.2 |
| 3.94 | -3.0 |
| 4.14 | -2.7 |
| 4.44 | -2.1 |
| 4.74 | -1.6 |
| 5.24 | -1.0 |
| 5.74 | -0.6 |
| 6.74 | -0.2 |
| 7.74 | -0.1 |
| 9.74 | 0.0 |

CC=N and hydrogen chloride, Cl, N···H

| distance (Å) | energy (kcal/mol) |
| --- | --- |
| 1.35 | -3.8 |
| 1.55 | -8.8 |
| 1.75 | -9.9 |
| 1.95 | -9.3 |
| 2.15 | -8.1 |
| 2.45 | -6.2 |
| 2.75 | -4.5 |
| 3.25 | -2.8 |
| 3.75 | -1.7 |
| 4.75 | -0.8 |
| 5.75 | -0.4 |
| 7.75 | -0.2 |

OB(O)[C@@H]1CS1 and uracil, O=c1cc[nH]c(=O)[nH]1, H···O

| distance (Å) | energy (kcal/mol) |
| --- | --- |
| 1.36 | -2.7 |
| 1.56 | -12.4 |
| 1.76 | -14.4 |
| 1.96 | -13.4 |
| 2.16 | -11.4 |
| 2.46 | -8.3 |
| 2.76 | -5.9 |
| 3.26 | -3.3 |
| 3.76 | -1.9 |
| 4.76 | -0.7 |
| 5.76 | -0.3 |
| 7.76 | -0.1 |